Enthalpies of isomers (calculated, isolated molecules, 298.15 K):

C16H23N3O4 (±0.014 eV):

{"isomer": "O=[N+]([O-])c1cnc(O[C@]23CCNC[C@H]2CCC[C@H]2CCC[C@H]23)o1", "enthalpy_above_the_lowest_of_these_ev": 0.104}
{"isomer": "O=[N+]([O-])c1cnc(O[C@]23CCNC[C@H]2CCC[C@@H]2CCC[C@@H]23)o1", "enthalpy_above_the_lowest_of_these_ev": 0.203}
{"isomer": "O=[N+]([O-])c1cnc(O[C@]23CCNC[C@H]2CCC[C@@H]2CCC[C@H]23)o1", "enthalpy_above_the_lowest_of_these_ev": 0.000}
{"isomer": "O=[N+]([O-])c1cnc(O[C@]23CCNC[C@@H]2CCC[C@H]2CCC[C@H]23)o1", "enthalpy_above_the_lowest_of_these_ev": 0.291}

C8H6F2 (±0.009 eV):

{"isomer": "F/C=C/c1ccc(F)cc1", "enthalpy_above_the_lowest_of_these_ev": 0.040}
{"isomer": "F/C=C\\c1ccc(F)cc1", "enthalpy_above_the_lowest_of_these_ev": 0.000}

C10H18ClN (±0.02 eV):

{"isomer": "C[C@H]1N[C@H]2CCCCC[C@@H](Cl)[C@H]12", "enthalpy_above_the_lowest_of_these_ev": 0.000}
{"isomer": "C=C[C@H](CCl)N/C=C/C(C)(C)C", "enthalpy_above_the_lowest_of_these_ev": 0.442}
{"isomer": "C=C[C@H](CCl)C[C@@H](C=C)N(C)C", "enthalpy_above_the_lowest_of_these_ev": 1.065}